## Electron affinities of radicals, computed (gas phase, 298.15 K, ±0.5 kcal/mol)

radical,anion,electron affinity (kcal/mol)
C=CC1CCN([O])C1,C=CC1CCN([O-])C1,13.0
N#C[CH]CCCCC=O,N#C[CH-]CCCCC=O,36.1
N#CCCCC[CH]C=O,N#CCCCC[CH-]C=O,52.4
[O]CC1CCCC1Br,[O-]CC1CCCC1Br,52.9
[CH2]S(=O)(=O)c1ccc(S(C)(=O)=O)[nH]1,[CH2-]S(=O)(=O)c1ccc(S(C)(=O)=O)[nH]1,65.1
[CH2]S(=O)(=O)c1cc(F)n[nH]1,[CH2-]S(=O)(=O)c1cc(F)n[nH]1,66.7
CS(=O)(=O)C1=CC(F)=N[N]1,CS(=O)(=O)c1cc(F)n[n-]1,92.8
CS(=O)(=O)C1=CC=C(S(C)(=O)=O)[N]1,CS(=O)(=O)c1ccc(S(C)(=O)=O)[n-]1,93.8